## Computed reaction enthalpies from bond strengths (gas phase, 298.15 K, bond dissociation enthalpies in kcal/mol, machine-learned potential, ±0.5 kcal/mol)

NCCC(=O)C=CCC=O + N -> NCCN + O=CC=CCC=O
Broken: C-C in NCCC(=O)C=CCC=O 85.6, N-H in N 107.2
Formed: C-N in NCCN 86.7, C-H in O=CC=CCC=O 90.7
ΔH = 192.8 - 177.4 = 15.4 kcal/mol

NCCC(=O)C=CC[N+](=O)[O-] + OO -> O=C(C=CC[N+](=O)[O-])CCO + NO
Broken: C-N in NCCC(=O)C=CC[N+](=O)[O-] 86.7, O-O in OO 50.1
Formed: C-O in O=C(C=CC[N+](=O)[O-])CCO 95.7, N-O in NO 63.6
ΔH = 136.8 - 159.3 = -22.5 kcal/mol